# Torsional energies of Clc1cccc(/C=C/C2CCC2)c1 (computed, isolated molecules, the rest relaxed at each angle, atoms numbered as in the SMILES, hydrogens last, ±0.1 kcal/mol)

C5-C6-C7-C8 angle (degrees)	relative energy (kcal/mol)
-165	0.0
-150	0.3
-135	0.9
-120	2.0
-105	3.1
-90	3.6
-75	3.1
-60	2.1
-45	1.0
-30	0.3
-15	0.1
0	0.1
15	0.1
30	0.3
45	1.0
60	2.1
75	3.1
90	3.6
105	3.1
120	2.0
135	0.9
150	0.3
165	0.0
180	0.0